# Conformers (calculated, isolated molecules, atoms numbered as in the SMILES, hydrogens last, from a machine-learned potential, ±0.4 kJ/mol)

## O=C(N[C@H]1CC[C@H]2CCNCCC[C@H]2C1)c1cccc2nn[nH]c12

conformer: shape | relative energy (kJ/mol)
1: O1-C2-N3-C4 -2°; C2-N3-C4-C5 152°; O1-C2-C16-C17 179°; N3 on C4 equatorial; C8 on C7 axial; C13 on C14 equatorial; hydrogen bond N23-H···O1 2.22 Å | 0.00
2: O1-C2-N3-C4 -7°; C2-N3-C4-C5 157°; O1-C2-C16-C17 28°; N3 on C4 equatorial; C8 on C7 axial; C13 on C14 equatorial | 18.88
3: O1-C2-N3-C4 -3°; C2-N3-C4-C5 159°; O1-C2-C16-C17 175° | 20.46
4: O1-C2-N3-C4 -2°; C2-N3-C4-C5 158°; O1-C2-C16-C17 -177° | 21.80
5: O1-C2-N3-C4 3°; C2-N3-C4-C5 77°; O1-C2-C16-C17 174° | 24.41

## O=C(N[C@H]1CC[C@@H]2CCNCCC[C@H]2C1)c1cccc2nn[nH]c12

1: O1-C2-N3-C4 -3°; C2-N3-C4-C5 160°; O1-C2-C16-C17 -173°; N3 on C4 equatorial; C8 on C7 equatorial; C13 on C14 equatorial | 0.00
2: O1-C2-N3-C4 2°; C2-N3-C4-C5 80°; O1-C2-C16-C17 175°; N3 on C4 equatorial; C8 on C7 equatorial; C13 on C14 equatorial | 0.41
3: O1-C2-N3-C4 -3°; C2-N3-C4-C5 159°; O1-C2-C16-C17 -174°; N3 on C4 equatorial; C8 on C7 equatorial; C13 on C14 equatorial | 1.57
4: O1-C2-N3-C4 1°; C2-N3-C4-C5 -64°; O1-C2-C16-C17 172°; N3 on C4 equatorial; C8 on C7 equatorial; C13 on C14 equatorial | 6.71

## O=C(N[C@H]1CC[C@@H]2CCNCCC[C@@H]2C1)c1cccc2nn[nH]c12

1: O1-C2-N3-C4 -5°; C2-N3-C4-C5 158°; O1-C2-C16-C17 -176°; N3 on C4 equatorial; C8 on C7 equatorial; C13 on C14 axial | 0.00
2: O1-C2-N3-C4 3°; C2-N3-C4-C5 78°; O1-C2-C16-C17 172°; N3 on C4 equatorial; C8 on C7 equatorial; C13 on C14 axial | 0.45
3: O1-C2-N3-C4 5°; C2-N3-C4-C5 78°; O1-C2-C16-C17 173°; N3 on C4 equatorial; C8 on C7 equatorial; C13 on C14 axial | 5.06
4: O1-C2-N3-C4 1°; C2-N3-C4-C5 -64°; O1-C2-C16-C17 176°; N3 on C4 equatorial; C8 on C7 equatorial; C13 on C14 axial | 13.11
5: O1-C2-N3-C4 3°; C2-N3-C4-C5 83°; O1-C2-C16-C17 -179°; hydrogen bond N23-H···O1 2.22 Å | 22.36